**Computed electron affinities of radicals (gas phase, 298.15 K, ±0.5 kcal/mol)**

radical               anion                  electron affinity (kcal/mol)
[NH]c1ccc(N)s1        [NH-]c1ccc(N)s1        26.2
[CH2]C(=O)CNC(=O)OCS  [CH2-]C(=O)CNC(=O)OCS  56.6
CC(=O)CNC(=O)OC[S]    CC(=O)CNC(=O)OC[S-]    59.1
CC(C)[CH]C(=O)C(=O)O  CC(C)[CH-]C(=O)C(=O)O  64.2
CC(=O)C[N]C(=O)OCS    CC(=O)C[N-]C(=O)OCS    73.8
[C]#CC=Cc1cccc(CF)c1  [C-]#CC=Cc1cccc(CF)c1  77.9